Computed reaction thermochemistry (isolated molecules, 298.15 K, machine-learned potential, ±0.04 eV)

reaction: type | heat of reaction (eV)
- CC(=O)Nc1cccc(C(=O)CC2CC2)c1 + ClCl (chlorine) -> CC(=O)Nc1cc(C(=O)CC2CC2)ccc1Cl + Cl (hydrogen chloride): chlorination of the aromatic ring | -1.300
- CC(=O)Nc1cccc(C(=O)CC2CC2)c1 + [H][H] (hydrogen) -> CCCCC(=O)c1cccc(NC(C)=O)c1: opening of the three-membered ring with hydrogen | -1.593
- CC(=O)Nc1cccc(C(=O)CC=O)c1 + [H][H] (hydrogen) -> CC(=O)Nc1cccc(C(O)CC=O)c1: hydrogenation of the C=O bond | -0.691
- CC(=O)Nc1cccc(C(=O)CC=O)c1 + ClCl (chlorine) -> CC(=O)Nc1cccc(C(=O)C(Cl)C=O)c1 + Cl (hydrogen chloride): chlorination of a saturated carbon | -1.063
- CC(=O)Nc1cccc(C(=O)CCN)c1 + ClCl (chlorine) -> NCCC(=O)c1cccc(NC(=O)CCl)c1 + Cl (hydrogen chloride): chlorination of a saturated carbon | -1.106
- CC(=O)Nc1cccc(C(=O)CCN)c1 + ClCl (chlorine) -> CC(=O)Nc1cccc(C(=O)CC(N)Cl)c1 + Cl (hydrogen chloride): chlorination of a saturated carbon | -1.482